**Tautomers (calculated, gas phase, 298.15 K, machine-learned potential, ±0.5 kcal/mol)**

tautomer A: tautomer B, ΔH (A to B) (kcal/mol), ΔG (A to B) (kcal/mol)
CC(O)=Nc1cc(N(C)C)no1: CC(=O)Nc1cc(N(C)C)no1, -7.9, -8.7
C=C(O)N=c1cc(N(C)C)[nH]o1: CC(=O)Nc1cc(N(C)C)no1, -37.3, -38.0
CC(=O)N=c1cc(N(C)C)[nH]o1: CC(=O)Nc1cc(N(C)C)no1, -18.0, -18.1
C=C(O)Nc1cc(N(C)C)no1: CC(=O)Nc1cc(N(C)C)no1, -23.9, -24.4
CC(O)=C(CO)OP(=O)(O)O: CC(=O)C(CO)OP(=O)(O)O, -14.7, -13.4
C=C(O)C(CO)OP(=O)(O)O: CC(=O)C(CO)OP(=O)(O)O, -15.0, -14.5